Bond lengths and angles (computed, gas phase, atoms numbered as in the SMILES, hydrogens last):

**CC(=O)OC/C=C/CC(F)(F)F**

bond	length (Å)
C1-C2	1.498
C2=O3	1.205
C2-O4	1.347
O4-C5	1.441
C5-C6	1.492
C6=C7	1.331
C7-C8	1.496
C8-C9	1.507
C9-F10	1.336
C9-F11	1.338
C9-F12	1.340

angle	value (degrees)
C1-C2-O3	125.6
C1-C2-O4	111.0
O3-C2-O4	123.4
C2-O4-C5	115.1
O4-C5-C6	111.3
C5-C6-C7	122.7
C6-C7-C8	123.4
C7-C8-C9	112.4
C8-C9-F10	112.2
C8-C9-F11	111.1
C8-C9-F12	111.6
F10-C9-F11	107.3
F10-C9-F12	107.2
F11-C9-F12	107.2

**CC(C)[C@H]1CNS[C@H]1C(N)=O**

bond	length (Å)
C1-C2	1.525
C2-C3	1.526
C2-C4	1.532
C4-C5	1.534
C5-N6	1.464
N6-S7	1.720
S7-C8	1.847
C8-C9	1.518
C9-N10	1.363
C9=O11	1.215
C8-C4	1.539

angle	value (degrees)
C1-C2-C3	109.8
C1-C2-C4	111.1
C3-C2-C4	110.3
C2-C4-C5	115.4
C2-C4-C8	115.7
C5-C4-C8	105.3
C4-C5-N6	107.3
C5-N6-S7	106.2
N6-S7-C8	95.9
S7-C8-C9	106.5
S7-C8-C4	104.2
C9-C8-C4	114.9
C8-C9-N10	114.1
C8-C9-O11	123.6

**CC(C)[C@H]1CNS[C@@H]1C(N)=O**

bond	length (Å)
C1-C2	1.525
C2-C3	1.525
C2-C4	1.529
C4-C5	1.538
C5-N6	1.461
N6-S7	1.704
S7-C8	1.843
C8-C9	1.516
C9-N10	1.362
C9=O11	1.216
C8-C4	1.539

angle	value (degrees)
C1-C2-C3	109.9
C1-C2-C4	111.0
C3-C2-C4	111.0
C2-C4-C5	114.0
C2-C4-C8	112.5
C5-C4-C8	107.2
C4-C5-N6	108.6
C5-N6-S7	105.1
N6-S7-C8	94.8
S7-C8-C9	108.8
S7-C8-C4	105.4
C9-C8-C4	112.6
C8-C9-N10	114.8
C8-C9-O11	122.9

**CP(C)[P@H]Cc1ccc(N)cc1**

bond	length (Å)
C1-P2	1.844
P2-C3	1.842
P2-P4	2.196
P4-C5	1.865
C5-C6	1.498
C6:C7	1.394
C7:C8	1.390
C8:C9	1.394
C9-N10	1.399
C9:C11	1.397
C11:C12	1.387
C12:C6	1.396

angle	value (degrees)
C1-P2-C3	99.0
C1-P2-P4	97.2
C3-P2-P4	103.8
P2-P4-C5	100.7
P4-C5-C6	115.8
C5-C6-C7	121.2
C5-C6-C12	121.0
C7-C6-C12	117.8
C6-C7-C8	121.3
C7-C8-C9	120.6
C8-C9-N10	120.8
C8-C9-C11	118.5
N10-C9-C11	120.6
C9-C11-C12	120.5

**CC[C@H]1COC(=O)[C@H]1NC(C)=O**

bond	length (Å)
C1-C2	1.522
C2-C3	1.523
C3-C4	1.529
C4-O5	1.448
O5-C6	1.342
C6=O7	1.198
C6-C8	1.517
C8-N9	1.433
N9-C10	1.359
C10-C11	1.507
C10=O12	1.219
C8-C3	1.532

angle	value (degrees)
C1-C2-C3	112.6
C2-C3-C4	112.9
C2-C3-C8	113.0
C4-C3-C8	98.8
C3-C4-O5	105.7
C4-O5-C6	109.5
O5-C6-O7	123.9
O5-C6-C8	109.1
O7-C6-C8	127.0
C6-C8-N9	109.2
C6-C8-C3	102.2
N9-C8-C3	118.6
C8-N9-C10	120.3
N9-C10-C11	115.9

**CC[C@H]1COC(=O)[C@@H]1NC(C)=O**

bond	length (Å)
C1-C2	1.523
C2-C3	1.518
C3-C4	1.527
C4-O5	1.445
O5-C6	1.344
C6=O7	1.198
C6-C8	1.519
C8-N9	1.437
N9-C10	1.366
C10-C11	1.507
C10=O12	1.217
C8-C3	1.526

angle	value (degrees)
C1-C2-C3	112.4
C2-C3-C4	114.1
C2-C3-C8	115.9
C4-C3-C8	99.6
C3-C4-O5	105.7
C4-O5-C6	109.6
O5-C6-O7	123.7
O5-C6-C8	109.3
O7-C6-C8	127.0
C6-C8-N9	109.7
C6-C8-C3	101.9
N9-C8-C3	118.3
C8-N9-C10	120.2
N9-C10-C11	115.5